Calculated geometry and vibrations (gas phase, Å, at the energy minimum)

CCNS(=O)(=O)C[N+](=O)[O-], C3H8N2O4S:

Frequencies (harmonic, cm-1): 41, 50, 70, 118, 166, 174, 256, 272, 311, 366, 432, 450, 518, 529, 601, 648, 741, 800, 823, 884, 933, 950, 983, 1099, 1147, 1171, 1179, 1215, 1288, 1312, 1391, 1398, 1416, 1426, 1442, 1475, 1504, 1509, 1525, 1618, 3021, 3050, 3112, 3116, 3134, 3144, 3199, 3558
Zero-point energy: 356.3 kJ/mol
Entropy at 298.15 K (vibrations below 60 cm^-1 counted as 60): 433.0 J/(mol K)
Rotational constants (GHz): 1.677, 0.901, 0.692

18
CCNS(=O)(=O)C[N+](=O)[O-]
C -0.6278 0.4259 2.6432
C -0.1164 -0.2778 1.4025
N -0.8856 0.1674 0.2372
S -0.8111 -0.6605 -1.1430
O -1.6009 0.0334 -2.0989
O -0.9817 -2.0418 -0.8479
C 0.8887 -0.5769 -1.7341
N 1.2559 0.8124 -2.1066
O 1.5016 1.0409 -3.2740
O 1.2815 1.6300 -1.1931
H -0.5193 1.5060 2.5486
H -0.0582 0.1069 3.5135
H -1.6782 0.1966 2.8063
H 0.9484 -0.0686 1.2640
H -0.2520 -1.3535 1.4821
H -0.8602 1.1641 0.0632
H 1.5597 -0.9031 -0.9450
H 0.9555 -1.2014 -2.6179

O=[N+]([O-])OCC(F)(F)F, C2H2F3NO3:

Frequencies (harmonic, cm-1): 52, 70, 82, 234, 276, 366, 424, 532, 535, 606, 642, 696, 761, 845, 855, 982, 1086, 1212, 1218, 1299, 1336, 1344, 1435, 1471, 1740, 3111, 3179
Zero-point energy: 157.8 kJ/mol
Entropy at 298.15 K (vibrations below 60 cm^-1 counted as 60): 380.0 J/(mol K)
Rotational constants (GHz): 3.534, 1.019, 0.965

11
O=[N+]([O-])OCC(F)(F)F
O 1.0576 -0.7943 -2.6311
N 0.2435 -0.6972 -1.7669
O -0.9517 -0.6088 -1.8219
O 0.8531 -0.7178 -0.4668
C -0.0541 -0.5026 0.6010
C -0.0944 0.9642 0.9768
F -0.9655 1.1383 1.9731
F 1.0956 1.3964 1.3887
F -0.4708 1.7277 -0.0468
H 0.3416 -1.0659 1.4415
H -1.0551 -0.8400 0.3522

C=C(CO)c1ccnc2c(CCc3cc[nH]c3)cccc12, C18H18N2O:

Frequencies (harmonic, cm-1): 16, 30, 39, 43, 52, 80, 112, 119, 164, 172, 180, 260, 270, 285, 304, 331, 339, 352, 420, 437, 461, 473, 487, 528, 561, 572, 588, 615, 628, 638, 672, 674, 700, 705, 757, 778, 780, 819, 836, 848, 854, 867, 871, 903, 908, 928, 936, 937, 965, 980, 983, 990, 999, 1023, 1065, 1080, 1084, 1088, 1094, 1129, 1156, 1164, 1186, 1217, 1221, 1231, 1236, 1274, 1287, 1293, 1301, 1331, 1356, 1378, 1384, 1389, 1418, 1423, 1427, 1437, 1450, 1477, 1481, 1495, 1501, 1502, 1525, 1547, 1616, 1617, 1634, 1653, 1699, 3011, 3040, 3049, 3077, 3095, 3110, 3153, 3158, 3176, 3185, 3196, 3201, 3237, 3247, 3258, 3271, 3697, 3834
Zero-point energy: 844.0 kJ/mol
Entropy at 298.15 K (vibrations below 60 cm^-1 counted as 60): 581.9 J/(mol K)
Rotational constants (GHz): 0.564, 0.185, 0.164

39
C=C(CO)c1ccnc2c(CCc3cc[nH]c3)cccc12
C 0.4577 -0.8501 4.7158
C -0.0220 -0.1170 3.7114
C -1.3914 0.5158 3.7372
O -2.1875 0.1383 4.8380
C 0.7713 0.1693 2.4896
C 1.7563 1.1257 2.5040
C 2.4549 1.4181 1.3139
N 2.2259 0.8336 0.1612
C 1.2594 -0.1285 0.1185
C 1.0212 -0.7724 -1.1322
C 1.7699 -0.3368 -2.3569
C 1.1924 0.9617 -2.9493
C -0.2419 0.8196 -3.3440
C -0.7598 0.0436 -4.4224
C -2.1299 0.1283 -4.3798
N -2.4646 0.9211 -3.3169
C -1.3253 1.3441 -2.6820
C 0.0567 -1.7496 -1.1963
C -0.6858 -2.1324 -0.0595
C -0.4693 -1.5235 1.1483
C 0.5029 -0.4999 1.2616
H -0.1259 -1.0105 5.6109
H 1.4422 -1.2915 4.6585
H -1.2779 1.5988 3.8026
H -1.8971 0.3082 2.7882
H -2.3451 -0.8064 4.7805
H 1.9916 1.6581 3.4149
H 3.2317 2.1737 1.3234
H 2.8181 -0.1747 -2.1111
H 1.7099 -1.1283 -3.1057
H 1.2992 1.7565 -2.2110
H 1.7945 1.2435 -3.8155
H -0.1882 -0.5083 -5.1500
H -2.8841 -0.2976 -5.0166
H -3.3982 1.1672 -3.0519
H -1.3702 1.9744 -1.8111
H -0.1406 -2.2304 -2.1455
H -1.4286 -2.9130 -0.1468
H -1.0227 -1.8287 2.0258

O=C(CBr)NCc1ccc(F)cc1, C9H9BrFNO:

Frequencies (harmonic, cm-1): 18, 22, 58, 74, 113, 154, 221, 252, 322, 361, 404, 422, 427, 482, 497, 556, 609, 638, 647, 705, 727, 780, 834, 850, 866, 870, 899, 959, 991, 1028, 1036, 1096, 1116, 1179, 1180, 1238, 1247, 1261, 1266, 1300, 1323, 1349, 1392, 1452, 1453, 1482, 1553, 1574, 1645, 1660, 1729, 3073, 3118, 3130, 3177, 3187, 3193, 3216, 3217, 3619
Zero-point energy: 438.1 kJ/mol
Entropy at 298.15 K (vibrations below 60 cm^-1 counted as 60): 473.2 J/(mol K)
Rotational constants (GHz): 1.134, 0.226, 0.214

22
O=C(CBr)NCc1ccc(F)cc1
O -2.2808 -1.4123 0.6943
C -1.3976 -1.2273 1.5169
C -1.1050 -2.3611 2.4817
Br 0.3600 -2.0944 3.7294
N -0.6937 -0.0882 1.6294
C -0.8895 1.0143 0.7012
C 0.0248 0.9394 -0.4938
C -0.2175 0.0060 -1.5044
C 0.6370 -0.0949 -2.5938
C 1.7320 0.7499 -2.6575
F 2.5607 0.6563 -3.7103
C 2.0002 1.6881 -1.6801
C 1.1334 1.7746 -0.5949
H -1.9933 -2.5427 3.0770
H -0.8671 -3.2480 1.9055
H 0.0759 -0.0662 2.2766
H -0.7239 1.9440 1.2428
H -1.9308 0.9779 0.3880
H -1.0789 -0.6439 -1.4282
H 0.4650 -0.8080 -3.3860
H 2.8629 2.3304 -1.7731
H 1.3261 2.5060 0.1794

CC[C@H](O)CC(=O)CC(C)(C)C, C10H20O2:

Frequencies (harmonic, cm-1): 30, 42, 73, 90, 122, 156, 184, 229, 230, 247, 283, 287, 303, 316, 347, 356, 396, 414, 421, 463, 493, 567, 584, 646, 754, 786, 853, 880, 914, 936, 943, 953, 956, 966, 1003, 1044, 1051, 1059, 1089, 1104, 1124, 1178, 1194, 1229, 1248, 1275, 1276, 1314, 1318, 1339, 1354, 1385, 1400, 1403, 1408, 1417, 1432, 1434, 1461, 1480, 1484, 1487, 1491, 1493, 1504, 1512, 1516, 1517, 1523, 1747, 2981, 3021, 3022, 3025, 3031, 3033, 3038, 3041, 3070, 3077, 3094, 3096, 3102, 3103, 3105, 3109, 3112, 3130, 3138, 3779
Zero-point energy: 757.3 kJ/mol
Entropy at 298.15 K (vibrations below 60 cm^-1 counted as 60): 498.1 J/(mol K)
Rotational constants (GHz): 1.997, 0.397, 0.372

32
CC[C@H](O)CC(=O)CC(C)(C)C
C -1.8989 2.9506 -3.1211
C -0.7724 2.0068 -2.7304
C -0.6534 1.8348 -1.2290
O -0.3485 3.1035 -0.6749
C 0.4170 0.8188 -0.8648
C 0.5553 0.5865 0.6215
O -0.0104 1.2981 1.4318
C 1.4306 -0.5607 1.0674
C 0.6378 -1.7971 1.5474
C -0.1361 -1.4799 2.8243
C 1.6477 -2.9057 1.8345
C -0.3322 -2.2696 0.4661
H -1.7435 3.9326 -2.6810
H -1.9589 3.0621 -4.2026
H -2.8590 2.5717 -2.7690
H -0.9305 1.0241 -3.1807
H 0.1823 2.3843 -3.1041
H -1.6152 1.4835 -0.8325
H -0.3358 2.9753 0.2795
H 1.3908 1.1611 -1.2317
H 0.2273 -0.1425 -1.3495
H 2.0536 -0.2049 1.8897
H 2.0827 -0.8592 0.2436
H -0.6610 -2.3722 3.1681
H -0.8656 -0.6881 2.6671
H 0.5404 -1.1569 3.6164
H 1.1381 -3.7976 2.2008
H 2.2005 -3.1765 0.9337
H 2.3651 -2.5909 2.5932
H -0.8414 -3.1768 0.7926
H -1.0976 -1.5198 0.2583
H 0.1912 -2.4955 -0.4649